Calculated reaction thermochemistry (gas phase, 298.15 K, machine-learned potential, ±0.7 kcal/mol)

reaction: type; reaction enthalpy (kcal/mol); Gibbs energy of reaction (kcal/mol)
C#COB(O)c1c(N(C)C)nc2cnnc(C)c2c1C(F)F + O=CO -> C#COB(O)c1c(N(C)C)nc2cnnc(C(=O)O)c2c1C(F)F + C: reverse of the exchange of groups with methane; -6.0; -3.5
O=S(CCl)C1CCCC1 + Cl -> CS(=O)C1CCCC1 + ClCl: reverse of the chlorination of a saturated carbon; 25.5; 25.0
N#CC(Cl)Cc1ccccc1 + Cl -> N#CCCc1ccccc1 + ClCl: reverse of the chlorination of a saturated carbon; 24.3; 23.4
CN(C)C1CCCC(Cl)(N(C)C)O1 + Cl -> CN(C)C1CCCC(N(C)C)O1 + ClCl: reverse of the chlorination of a saturated carbon; 39.7; 39.6
CCCCS(=O)(=O)NCSC -> CSCNS(=O)(=O)CC1CC1 + [H][H]: reverse of the opening of the three-membered ring with hydrogen; 35.7; 28.3
CC + CC(C)c1ccc(S(C)(=O)=O)cn1 -> CC(C)(C)c1ccc(S(C)(=O)=O)cn1 + C: reverse of the exchange of groups with methane; -4.2; -2.6